Bonds broken and formed, calculated (isolated molecules, 298.15 K, bond dissociation enthalpies in kJ/mol, from a machine-learned potential, ±2 kJ/mol)

CCc1ccsc1 + BrBr -> Brc1ccsc1 + CCBr; broken C-C in CCc1ccsc1 438, Br-Br in BrBr 192; formed C-Br in Brc1ccsc1 349, C-Br in CCBr 296; ΔH 630 - 645 = -15 kJ/mol

CCc1cscc1C + Br -> CCBr + Cc1ccsc1; broken C-C in CCc1cscc1C 438, Br-H in Br 365; formed C-Br in CCBr 296, C-H in Cc1ccsc1 482; ΔH 803 - 778 = 25 kJ/mol

CCc1cscc1C#N + N -> CCc1cscc1N + C#N; broken C-C in CCc1cscc1C#N 574, N-H in N 449; formed C-N in CCc1cscc1N 435, C-H in C#N 528; ΔH 1023 - 963 = 60 kJ/mol

CCc1cscc1CN + N -> NCc1cscc1N + CC; broken C-C in CCc1cscc1CN 438, N-H in N 449; formed C-N in NCc1cscc1N 448, C-H in CC 423; ΔH 887 - 871 = 16 kJ/mol

CCc1cscc1CO + S -> CCc1cscc1S + CO; broken C-C in CCc1cscc1CO 426, S-H in S 380; formed C-S in CCc1cscc1S 378, C-H in CO 402; ΔH 806 - 780 = 26 kJ/mol

CCc1cscc1Cl + ClCl -> Clc1cscc1Cl + CCCl; broken C-C in CCc1cscc1Cl 451, Cl-Cl in ClCl 242; formed C-Cl in Clc1cscc1Cl 411, C-Cl in CCCl 354; ΔH 693 - 765 = -72 kJ/mol

CCc1cscc1N + C -> CCC + Nc1ccsc1; broken C-C in CCc1cscc1N 440, C-H in C 438; formed C-C in CCC 372, C-H in Nc1ccsc1 483; ΔH 878 - 855 = 23 kJ/mol